Calculated acidities (gas phase, 298.15 K, ±0.02 eV):

CCCNS(=O)(=O)c1cccc(N(C)C)c1

ion formed: atom | deprotonation enthalpy (eV)
- CCC[N-]S(=O)(=O)c1cccc(N(C)C)c1: N | 14.968

N#Cc1c[nH]c(CN)n1

- N#Cc1c[n-]c(CN)n1: N | 14.337